# Conformers (computed, isolated molecules, atoms numbered as in the SMILES, hydrogens last, ±0.1 kcal/mol)

## O=C(C[C@@]1(O)C[C@H]2C[C@@]2(O)N1)c1cn(C(=O)O)cn1

conformer: shape | ΔE (kcal/mol)
1: O1-C2-C3-C4 -10°; C2-C3-C4-O5 61°; C3-C4-O5-H22 -58°; C8-C9-O10-H28 -141°; O1-C2-C12-C13 0°; hydrogen bond O5-H···O1 2.05 Å | 0.00
2: O1-C2-C3-C4 14°; C2-C3-C4-O5 -59°; C3-C4-O5-H22 58°; C8-C9-O10-H28 -143°; O1-C2-C12-C13 3°; hydrogen bond O5-H···O1 2.01 Å | 0.21
3: O1-C2-C3-C4 109°; C2-C3-C4-O5 91°; C3-C4-O5-H22 -48°; C8-C9-O10-H28 -156°; O1-C2-C12-C13 7°; hydrogen bond O5-H···N19 1.92 Å | 0.51
4: O1-C2-C3-C4 -26°; C2-C3-C4-O5 -178°; C3-C4-O5-H22 -96°; C8-C9-O10-H28 83°; O1-C2-C12-C13 -1°; hydrogen bond N11-H···O1 2.15 Å | 1.43
5: O1-C2-C3-C4 -111°; C2-C3-C4-O5 -90°; C3-C4-O5-H22 43°; C8-C9-O10-H28 -143°; O1-C2-C12-C13 -6°; hydrogen bond O5-H···N19 1.90 Å | 1.78

## C#CCOC(=O)[C@@H]1CC[C@@]1([P@](C)CBr)C(F)(F)F

1: C2-C3-O4-C5 -78°; C3-O4-C5-O6 -3°; O4-C5-C7-C8 -27°; C9-C10-P11-C12 167°; C10-P11-C13-Br14 -174° | 0.00
2: C2-C3-O4-C5 176°; C3-O4-C5-O6 3°; O4-C5-C7-C8 156°; C9-C10-P11-C12 157°; C10-P11-C13-Br14 -101° | 0.36
3: C2-C3-O4-C5 -179°; C3-O4-C5-O6 -6°; O4-C5-C7-C8 9°; C9-C10-P11-C12 168°; C10-P11-C13-Br14 -174° | 0.39
4: C2-C3-O4-C5 -179°; C3-O4-C5-O6 5°; O4-C5-C7-C8 -171°; C9-C10-P11-C12 68°; C10-P11-C13-Br14 176° | 0.48
5: C2-C3-O4-C5 -76°; C3-O4-C5-O6 -3°; O4-C5-C7-C8 -7°; C9-C10-P11-C12 -59°; C10-P11-C13-Br14 178° | 0.82

## C#CCOC(=O)[C@@H]1CC[C@]1([P@@](C)CBr)C(F)(F)F

1: C2-C3-O4-C5 174°; C3-O4-C5-O6 5°; O4-C5-C7-C8 -177°; C9-C10-P11-C12 -172°; C10-P11-C13-Br14 173° | 0.00
2: C2-C3-O4-C5 -83°; C3-O4-C5-O6 2°; O4-C5-C7-C8 179°; C9-C10-P11-C12 171°; C10-P11-C13-Br14 177° | 0.70
3: C2-C3-O4-C5 88°; C3-O4-C5-O6 4°; O4-C5-C7-C8 -166°; C9-C10-P11-C12 71°; C10-P11-C13-Br14 -168° | 1.06
4: C2-C3-O4-C5 -179°; C3-O4-C5-O6 -1°; O4-C5-C7-C8 -14°; C9-C10-P11-C12 50°; C10-P11-C13-Br14 -175° | 1.07
5: C2-C3-O4-C5 176°; C3-O4-C5-O6 -1°; O4-C5-C7-C8 -16°; C9-C10-P11-C12 171°; C10-P11-C13-Br14 73° | 1.22

## O=P(O)(O)Oc1ccccc1

1: O1-P2-O3-H12 19°; O1-P2-O4-H13 18°; O1-P2-O5-C6 61°; P2-O5-C6-C7 129° | 0.00
2: O1-P2-O3-H12 11°; O1-P2-O4-H13 177°; O1-P2-O5-C6 58°; P2-O5-C6-C7 123° | 0.80
3: O1-P2-O3-H12 -16°; O1-P2-O4-H13 21°; O1-P2-O5-C6 180°; P2-O5-C6-C7 -180° | 2.05

## CC(=O)[C@@H](P(C)C)S(=O)(=O)[C@@H]1CC[C@@H](C#N)C[C@@]1(Cl)C(=O)O

1: C1-C2-C4-P5 -96°; C2-C4-P5-C6 46°; C2-C4-S8-O9 -77°; C4-S8-C11-C12 -85°; C17-C18-C20-O21 67°; S8 on C11 equatorial; C15 on C14 equatorial; Cl19 on C18 axial; C20 on C18 equatorial | 0.00
2: C1-C2-C4-P5 103°; C2-C4-P5-C6 42°; C2-C4-S8-O9 148°; C4-S8-C11-C12 -114°; C17-C18-C20-O21 84°; S8 on C11 equatorial; C15 on C14 equatorial; Cl19 on C18 axial; C20 on C18 equatorial | 0.86
3: C1-C2-C4-P5 -64°; C2-C4-P5-C6 -49°; C2-C4-S8-O9 28°; C4-S8-C11-C12 -88°; C17-C18-C20-O21 70°; S8 on C11 equatorial; C15 on C14 equatorial; Cl19 on C18 axial; C20 on C18 equatorial | 1.65
4: C1-C2-C4-P5 124°; C2-C4-P5-C6 53°; C2-C4-S8-O9 -80°; C4-S8-C11-C12 -82°; C17-C18-C20-O21 -97°; S8 on C11 equatorial; C15 on C14 equatorial; Cl19 on C18 axial; C20 on C18 equatorial | 2.96
5: C1-C2-C4-P5 -63°; C2-C4-P5-C6 66°; C2-C4-S8-O9 -56°; C4-S8-C11-C12 -97°; C17-C18-C20-O21 -92°; S8 on C11 equatorial; C15 on C14 equatorial; Cl19 on C18 axial; C20 on C18 equatorial | 3.40

## CC(=O)[C@@H](P(C)C)S(=O)(=O)[C@@H]1CC[C@@H](C#N)C[C@]1(Cl)C(=O)O

1: C1-C2-C4-P5 73°; C2-C4-P5-C6 161°; C2-C4-S8-O9 155°; C4-S8-C11-C12 -159°; C17-C18-C20-O21 -60°; S8 on C11 equatorial; C15 on C14 equatorial; Cl19 on C18 equatorial; C20 on C18 axial | 0.00
2: C1-C2-C4-P5 82°; C2-C4-P5-C6 27°; C2-C4-S8-O9 -70°; C4-S8-C11-C12 -173°; C17-C18-C20-O21 123°; S8 on C11 equatorial; C15 on C14 equatorial; Cl19 on C18 equatorial; C20 on C18 axial | 2.69
3: C1-C2-C4-P5 120°; C2-C4-P5-C6 52°; C2-C4-S8-O9 51°; C4-S8-C11-C12 -90°; C17-C18-C20-O21 -16°; S8 on C11 equatorial; C15 on C14 equatorial; Cl19 on C18 equatorial; C20 on C18 axial; hydrogen bond O22-H···O10 1.86 Å | 3.87
4: C1-C2-C4-P5 77°; C2-C4-P5-C6 163°; C2-C4-S8-O9 -71°; C4-S8-C11-C12 11°; C17-C18-C20-O21 -24°; S8 on C11 equatorial; C15 on C14 equatorial; Cl19 on C18 equatorial; C20 on C18 axial; hydrogen bond O22-H···O9 1.85 Å | 6.76